Tautomers, calculated (isolated molecules, 298.15 K, ±1.4 kJ/mol):

| tautomer A | tautomer B | ΔH (A to B) (kJ/mol) | ΔG (A to B) (kJ/mol) |
| --- | --- | --- | --- |
| OC1=NCC1CF | O=C1NCC1CF | -67.1 | -68.1 |
| OC1=C(CF)CN1 | O=C1NCC1CF | -127.5 | -126.1 |